Mushroom cut from graphene, hydrogen on its rim, C56H22, heated, 1.5 ps at each temperature, calculated

{"temperature (K)": "1000", "bonds left from before heating": "100%", "pieces": "1", "outcome": "holds its shape"}
{"temperature (K)": "1800", "bonds left from before heating": "100%", "pieces": "1", "outcome": "holds its shape"}
{"temperature (K)": "2500", "bonds left from before heating": "100%", "pieces": "1", "outcome": "holds its shape"}
{"temperature (K)": "3200", "bonds left from before heating": "100%", "pieces": "1", "outcome": "holds its shape"}
{"temperature (K)": "4000", "bonds left from before heating": "100%", "pieces": "1", "outcome": "holds its shape"}

Starfish cut from graphene, hydrogen on its rim, C54H22, heated, 1.5 ps at each temperature

| temperature (K) | bonds left from before heating | pieces | outcome |
| --- | --- | --- | --- |
| 1000 | 100% | 1 | holds its shape |
| 1800 | 100% | 1 | holds its shape |
| 2500 | 100% | 1 | holds its shape |
| 3200 | 100% | 1 | holds its shape |
| 4000 | 100% | 1 | holds its shape |

Starfish cut from graphene, hydrogen on its rim, C66H26, heated, 1.5 ps at each temperature

| temperature (K) | bonds left from before heating | pieces | outcome |
| --- | --- | --- | --- |
| 1000 | 100% | 1 | holds its shape |
| 1800 | 100% | 1 | holds its shape |
| 2500 | 100% | 1 | holds its shape |
| 3200 | 100% | 1 | bends but holds |
| 4000 | 100% | 1 | holds its shape |